# Isomers (calculated, gas phase, 298.15 K)

## C8H13NO2S (±0.01 eV)

isomer: ΔH relative to the lowest isomer listed (eV)
CC(=O)[C@@H]1CSC[C@H](C(N)=O)C1: 0.030
CC(=O)[C@@H]1CSC[C@@H](C(N)=O)C1: 0.000

## C4H4F3NO2 (±0.009 eV)

O=C/C(CC(F)(F)F)=N/O: 0.000
O=C/C(CC(F)(F)F)=N\O: 0.156

## C13H20BN5O5 (±0.04 eV)

CNC(=O)c1cc(B(O)O)nnc1NC(=O)[C@@H]1CCC[C@@]1(O)NC: 0.000
CC[C@@H]1O[C@@H](B(O)O)C[C@H](C)[C@@H]1/C=N/c1nc([N+](=O)[O-])cnc1N: 3.188
C=C(O/C=N\[C@@]1(C)CC[C@H](B(O)OCN)N1)c1cc(C(=O)O)n[nH]1: 1.322

## C16H12Cl2N2O4 (±0.015 eV)

CC(=O)c1ccc(NC(=O)c2c(Cl)ccc(/C=N\O)c2Cl)c(O)c1: 0.105
CC(=O)c1ccc(NC(=O)c2c(Cl)ccc(/C=N/O)c2Cl)c(O)c1: 0.000

## C10H16N2SSi (±0.03 eV)

C[Si](C)(C)NC(=S)Nc1ccccc1: 0.000
C[Si](C)(C)C[C@@](N)(C#N)c1cccs1: 1.631

## C13H17O2P (±0.011 eV)

Cc1ccc(/C(O)=C\C(=O)CP(C)C)cc1: 0.609
Cc1ccc(/C(O)=C/C(=O)CP(C)C)cc1: 0.000

## C4H4ClF3O2 (±0.009 eV)

FC(F)(F)O[C@@H]1O[C@@H]1CCl: 0.000
FC(F)(F)O[C@@H]1O[C@H]1CCl: 0.005

## C11H11NOS (±0.03 eV)

C#CCCSC(=O)Cc1ccncc1: 1.849
CC#CCSC(=O)Cc1ccncc1: 1.780
N#CCSC(=O)CCc1ccccc1: 0.213
CCC(=O)SCc1ccc(C#N)cc1: 0.000
N#CCC(=O)SCCc1ccccc1: 0.276